**Electron affinities of radicals (calculated, gas phase, 298.15 K, ±1.9 kJ/mol)**

radical	anion	electron affinity (kJ/mol)
O=C[C](C=CCl)c1ccco1	O=C[C-](C=CCl)c1ccco1	216.8
O=C[C](C=CO)CO	O=C[C-](C=CO)CO	183.9
[O]C=CC(C=O)CO	O=CC(C=C[O-])CO	271.7